**Computed effects of one substituent (isolated molecules, 298.15 K, from a machine-learned potential, ±0.6 kcal/mol)**

Bond dissociation enthalpy:

| substituent | molecule | product | bond dissociation enthalpy (kcal/mol) |
| --- | --- | --- | --- |
| hydroxy | COC(CO)(OC)C1CC1 | [CH3] + COC([O])(CO)C1CC1 | 82.0 |
| vinyl | C=CCC(OC)(OC)C1CC1 | C=CCC([O])(OC)C1CC1 + [CH3] | 83.1 |
| 4-fluorophenyl | COC(Cc1ccc(F)cc1)(OC)C1CC1 | [CH3] + COC([O])(Cc1ccc(F)cc1)C1CC1 | 83.6 |
| cyanomethyl | COC(CCC#N)(OC)C1CC1 | [CH3] + COC([O])(CCC#N)C1CC1 | 83.9 |
| H | COC(C)(OC)C1CC1 | [CH3] + COC(C)([O])C1CC1 | 84.1 |
| chloro | COC(CCl)(OC)C1CC1 | [CH3] + COC([O])(CCl)C1CC1 | 85.0 |

| substituent | molecule | product | bond dissociation enthalpy (kcal/mol) |
| --- | --- | --- | --- |
| trimethylsilyl | CC(=O)OC(=O)C[Si](C)(C)C | [CH2]C(=O)OC(=O)C[Si](C)(C)C + [H] | 97.4 |
| 2-oxopropyl | CC(=O)CCC(=O)OC(C)=O | [CH2]C(=O)OC(=O)CCC(C)=O + [H] | 97.6 |
| propargyl | C#CCCC(=O)OC(C)=O | C#CCCC(=O)OC([CH2])=O + [H] | 97.7 |
| benzyl | CC(=O)OC(=O)CCc1ccccc1 | [CH2]C(=O)OC(=O)CCc1ccccc1 + [H] | 97.7 |
| methoxymethyl | COCCC(=O)OC(C)=O | [CH2]C(=O)OC(=O)CCOC + [H] | 97.9 |
| methyl | CCC(=O)OC(C)=O | [CH2]C(=O)OC(=O)CC + [H] | 98.0 |
| hydroxy | CC(=O)OC(=O)CO | [CH2]C(=O)OC(=O)CO + [H] | 98.1 |
| carboxymethyl | CC(=O)OC(=O)CCC(=O)O | [CH2]C(=O)OC(=O)CCC(=O)O + [H] | 98.3 |
| carbamoyl | CC(=O)OC(=O)CC(N)=O | [CH2]C(=O)OC(=O)CC(N)=O + [H] | 98.5 |
| oxiranyl | CC(=O)OC(=O)CC1CO1 | [CH2]C(=O)OC(=O)CC1CO1 + [H] | 98.6 |
| vinyl | C=CCC(=O)OC(C)=O | [CH2]C(=O)OC(=O)CC=C + [H] | 98.7 |
| chloro | CC(=O)OC(=O)CCl | [CH2]C(=O)OC(=O)CCl + [H] | 98.7 |
| trifluoromethoxy | CC(=O)OC(=O)COC(F)(F)F | [CH2]C(=O)OC(=O)COC(F)(F)F + [H] | 98.7 |
| 4-(trifluoromethyl)phenyl | CC(=O)OC(=O)Cc1ccc(C(F)(F)F)cc1 | [CH2]C(=O)OC(=O)Cc1ccc(C(F)(F)F)cc1 + [H] | 98.8 |
| cyano | CC(=O)OC(=O)CC#N | [CH2]C(=O)OC(=O)CC#N + [H] | 98.9 |
| 2-thienyl | CC(=O)OC(=O)Cc1cccs1 | [CH2]C(=O)OC(=O)Cc1cccs1 + [H] | 98.9 |
| methoxycarbonyl | COC(=O)CC(=O)OC(C)=O | [CH2]C(=O)OC(=O)CC(=O)OC + [H] | 98.9 |
| fluoro | CC(=O)OC(=O)CF | [CH2]C(=O)OC(=O)CF + [H] | 99.0 |
| methylsulfinyl | CC(=O)OC(=O)CS(C)=O | [CH2]C(=O)OC(=O)CS(C)=O + [H] | 99.3 |
| 2-furyl | CC(=O)OC(=O)Cc1ccco1 | [CH2]C(=O)OC(=O)Cc1ccco1 + [H] | 100.5 |

Proton affinity:

| substituent | molecule | product | proton affinity (kcal/mol) |
| --- | --- | --- | --- |
| hydroxy | CSc1cccc(C(=O)OCO)c1 | CSc1cccc(C(=O)[OH+]CO)c1 | 182.6 |
| methylsulfonyl | CSc1cccc(C(=O)OCS(C)(=O)=O)c1 | CSc1cccc(C(=O)[OH+]CS(C)(=O)=O)c1 | 182.8 |
| H | COC(=O)c1cccc(SC)c1 | C[OH+]C(=O)c1cccc(SC)c1 | 182.9 |
| mercapto | CSc1cccc(C(=O)OCS)c1 | CSc1cccc(C(=O)[OH+]CS)c1 | 183.1 |
| methyl | CCOC(=O)c1cccc(SC)c1 | CC[OH+]C(=O)c1cccc(SC)c1 | 184.7 |
| ethyl | CCCOC(=O)c1cccc(SC)c1 | CCC[OH+]C(=O)c1cccc(SC)c1 | 186.8 |
| vinyl | C=CCOC(=O)c1cccc(SC)c1 | C=CC[OH+]C(=O)c1cccc(SC)c1 | 186.8 |
| isopropyl | CSc1cccc(C(=O)OCC(C)C)c1 | CSc1cccc(C(=O)[OH+]CC(C)C)c1 | 187.0 |
| methylthio | CSCOC(=O)c1cccc(SC)c1 | CSC[OH+]C(=O)c1cccc(SC)c1 | 187.2 |
| formyl | CSc1cccc(C(=O)OCC=O)c1 | CSc1cccc(C(=O)[OH+]CC=O)c1 | 187.6 |
| phenyl | CSc1cccc(C(=O)OCc2ccccc2)c1 | CSc1cccc(C(=O)[OH+]Cc2ccccc2)c1 | 188.4 |
| tert-butyl | CSc1cccc(C(=O)OCC(C)(C)C)c1 | CSc1cccc(C(=O)[OH+]CC(C)(C)C)c1 | 188.6 |
| hydroxymethyl | CSc1cccc(C(=O)OCCO)c1 | CSc1cccc(C(=O)[OH+]CCO)c1 | 189.2 |
| cyclopropyl | CSc1cccc(C(=O)OCC2CC2)c1 | CSc1cccc(C(=O)[OH+]CC2CC2)c1 | 189.2 |
| methoxycarbonyl | COC(=O)COC(=O)c1cccc(SC)c1 | COC(=O)C[OH+]C(=O)c1cccc(SC)c1 | 191.2 |
| acetyl | CSc1cccc(C(=O)OCC(C)=O)c1 | CSc1cccc(C(=O)[OH+]CC(C)=O)c1 | 192.8 |